Computed geometry (gas phase, Å, at the energy minimum)

C=C[C@@H](C#N)N/C=C\P(C)C, C8H13N2P:

Rotational constants (GHz): 1.746, 0.433, 0.403

24
C=C[C@@H](C#N)N/C=C\P(C)C
H 3.061 -1.159 1.627
H 3.345 0.287 -1.994
C 2.847 1.064 -1.413
H -4.350 1.486 2.337
H 2.116 1.566 -2.044
C -2.379 -0.405 0.161
H -0.538 0.268 0.830
H -3.983 1.831 0.557
H 4.155 0.152 1.174
N -0.973 -0.576 0.476
C 1.108 -0.992 -0.712
H -2.770 -1.389 -0.111
H 1.616 -1.647 -1.412
N -2.727 1.174 -1.922
H 3.587 1.798 -1.095
H 3.895 -1.206 0.060
P 2.008 0.370 0.064
H -0.701 -2.054 -0.959
C -3.116 0.092 1.375
C -2.594 0.477 -1.008
C 3.417 -0.555 0.794
H -2.985 -0.534 2.249
C -0.186 -1.242 -0.456
C -3.854 1.196 1.423

CC(=O)NCOC(=O)CNC(C)=O, C7H12N2O4:

Rotational constants (GHz): 0.982, 0.789, 0.558

25
CC(=O)NCOC(=O)CNC(C)=O
N 0.801 -1.564 -1.179
H 2.235 0.886 -2.845
H 0.019 -1.682 -1.801
C 0.424 2.450 1.085
O -1.938 -2.025 -0.182
H 0.357 3.321 0.440
H 0.261 -3.167 -0.006
C 0.692 -2.177 0.097
H 0.517 1.034 -2.432
H 1.663 -2.200 0.576
C 1.549 -0.416 -1.316
C -1.419 -1.325 0.648
O -0.972 1.233 -0.434
H -0.883 0.916 2.661
H 0.385 2.758 2.127
H -3.007 0.040 0.851
O 2.314 -0.045 -0.447
N -1.317 0.877 1.757
C -0.672 1.490 0.721
H 1.067 -0.329 -3.422
H 1.372 1.948 0.887
C 1.334 0.333 -2.601
H -2.507 -0.701 2.375
O -0.126 -1.394 0.994
C -2.149 -0.261 1.447

C=C(C)[C@@H]1C(=O)OC[C@H]1[S@@](C)=O, C8H12O3S:

Rotational constants (GHz): 1.173, 0.663, 0.516

24
C=C(C)[C@@H]1C(=O)OC[C@H]1[S@@](C)=O
C -1.004 -2.004 1.546
O -1.636 0.008 -1.877
C -0.638 0.129 2.774
O 1.160 2.535 -0.250
S 1.686 1.158 -0.091
H -1.980 -2.251 1.128
H -0.526 1.204 2.804
H 0.188 -0.195 -2.774
C -0.859 0.250 0.332
H 0.722 -0.973 -0.542
H -0.247 -2.463 0.906
C -2.030 -0.082 -0.582
H 3.006 -0.214 -1.543
H -0.178 1.445 -2.163
O -3.145 -0.375 -0.272
H -0.925 -2.452 2.533
C 2.758 0.846 -1.500
C 0.340 0.048 -0.594
C -0.831 -0.517 1.623
C -0.251 0.375 -1.961
H -0.942 1.323 0.538
H -0.591 -0.405 3.713
H 2.263 1.178 -2.410
H 3.660 1.431 -1.339

O=[N+]([O-])[C@@H]1CCC[C@@H]([N+](=O)[O-])C1, C6H10N2O4:

Rotational constants (GHz): 1.777, 0.621, 0.555

22
O=[N+]([O-])[C@@H]1CCC[C@@H]([N+](=O)[O-])C1
C -0.097 0.155 1.674
O -1.543 -2.914 -1.341
H 1.126 2.010 -0.980
C -0.523 -1.000 -0.493
H -0.530 2.065 0.782
N 2.263 0.457 -0.257
H 0.258 -1.743 -0.377
C -1.121 -0.624 0.856
H 0.466 -0.101 -2.185
O -2.460 -1.005 -1.802
H -0.523 0.424 2.639
H 0.773 -0.475 1.878
C -0.025 0.212 -1.266
O 2.441 -0.686 -0.649
H 1.074 1.979 1.500
N -1.592 -1.696 -1.291
C 0.335 1.416 0.935
H -0.887 0.823 -1.537
C 0.899 1.091 -0.443
H -2.007 -0.009 0.688
H -1.433 -1.528 1.379
O 3.106 1.149 0.289

C=CCC[C@@H](Br)[S@](C)=O, C6H11BrOS:

Rotational constants (GHz): 0.978, 0.822, 0.518

20
C=CCC[C@@H](Br)[S@](C)=O
C 0.249 1.272 1.680
H 0.890 -0.742 1.235
C -1.792 -0.228 1.646
O 0.692 -2.375 -0.648
H -0.513 0.216 -0.705
H -1.268 -1.069 1.210
H -1.790 1.729 2.351
H 2.089 0.491 0.869
C 0.243 -1.142 -2.919
C 1.022 0.267 0.838
H -2.839 -0.370 1.872
S 1.243 -1.241 -1.431
H 0.318 2.263 1.223
H 0.740 1.363 2.652
H -0.804 -1.172 -2.625
C 0.570 0.242 -0.610
Br 1.177 1.817 -1.572
C -1.197 0.935 1.910
H 0.480 -0.236 -3.472
H 0.492 -2.021 -3.506